Geometry and vibrations, computed (isolated molecules, Å, at the energy minimum)

CC(=O)N[C@H]1NCCC[C@@H]1[C@H](Br)CO, C9H17BrN2O2

31
C9H17BrN2O2
C 1.6244 -0.6815 0.5448
C 0.1508 0.2339 -2.9393
N -1.2354 1.2554 -1.1443
H -1.0883 2.4498 3.2610
H 0.0905 -0.3113 -3.8825
C -1.3496 1.4104 3.4451
N -0.7019 1.1161 1.1278
C 0.8728 -0.6010 -1.8885
O -0.9611 -0.7146 2.4383
H -1.8558 -0.3031 -2.3606
H -0.6870 2.1073 -1.2385
C 1.4057 -2.1911 0.5667
H 0.7133 1.1522 -3.1337
H -0.3716 -2.0565 1.3318
H -1.1577 -0.5133 -0.0684
H -2.4233 1.3383 3.6108
O 0.0385 -2.5279 0.5895
H -0.8959 2.1012 1.0704
H 1.8285 -2.6347 -0.3331
H -1.7503 1.2599 -3.1586
H 1.9018 -0.7986 -2.1918
C 0.8670 0.0973 -0.5282
H 1.4323 -0.2542 1.5249
C -0.9891 0.5033 2.2984
Br 3.5554 -0.4078 0.3028
H 0.3678 -1.5643 -1.7860
H -0.8474 1.0587 4.3413
C -0.5914 0.4143 -0.1435
H 1.9413 -2.6072 1.4242
H 1.3626 1.0702 -0.6260
C -1.2468 0.5986 -2.4547

Frequencies (harmonic, cm-1): 48, 65, 76, 93, 100, 133, 164, 174, 196, 220, 238, 276, 318, 340, 357, 420, 428, 463, 484, 492, 567, 584, 629, 657, 695, 752, 813, 860, 887, 901, 935, 954, 975, 999, 1023, 1037, 1062, 1074, 1095, 1109, 1132, 1143, 1155, 1177, 1192, 1217, 1243, 1269, 1289, 1312, 1326, 1333, 1364, 1378, 1381, 1388, 1391, 1398, 1407, 1412, 1474, 1478, 1485, 1493, 1497, 1503, 1507, 1522, 1560, 1726, 3005, 3020, 3030, 3040, 3043, 3059, 3079, 3092, 3099, 3101, 3102, 3130, 3139, 3159, 3447, 3627, 3639
Zero-point energy: 168.2 kcal/mol
Entropy at 298.15 K (vibrations below 60 cm^-1 counted as 60): 513.4 J/(mol K)
Rotational constants (GHz): 0.562, 0.395, 0.297

CC(=O)N[C@H]1NCSC[C@@]1(Cl)CO, C7H13ClN2O2S

26
C7H13ClN2O2S
C 0.2591 -0.3390 0.0273
H -3.0323 -1.5723 2.8317
H 2.9275 1.3554 -1.3509
H 1.0742 -2.1233 -1.7064
C -2.1941 -0.8827 2.8304
H 0.9143 -1.1592 0.3517
H -1.4798 1.7447 -0.6243
H 1.0072 2.9923 -0.5887
C 0.3993 2.1096 -0.7763
C 2.2863 0.4953 -1.1612
H -1.0988 -1.4073 -0.9676
H -1.6224 -1.0374 3.7444
H -2.5552 0.1434 2.8168
Cl 1.9055 1.3269 1.3509
O -1.1176 -2.3340 1.2529
C -1.3065 -1.1953 1.6553
N -0.4221 -0.6925 -1.2207
C 1.1432 0.8903 -0.2243
O -0.8640 2.3356 -0.1812
H -0.0180 -1.6608 -3.0291
H -0.8988 0.8117 1.3677
N -0.7055 -0.1286 1.0705
S 1.6978 -0.0767 -2.7741
H 2.8875 -0.2791 -0.6852
H 0.2941 1.9759 -1.8517
C 0.5187 -1.2929 -2.1580

Frequencies (harmonic, cm-1): 34, 49, 71, 76, 99, 147, 179, 201, 238, 263, 287, 324, 327, 343, 369, 423, 434, 476, 532, 567, 595, 651, 688, 706, 716, 774, 850, 863, 924, 946, 989, 1013, 1029, 1059, 1062, 1086, 1120, 1125, 1133, 1208, 1236, 1259, 1266, 1287, 1302, 1323, 1368, 1399, 1413, 1422, 1425, 1471, 1475, 1485, 1489, 1500, 1501, 1553, 1734, 2978, 2988, 3057, 3059, 3070, 3119, 3122, 3128, 3134, 3162, 3481, 3636, 3803
Zero-point energy: 132.4 kcal/mol
Entropy at 298.15 K (vibrations below 60 cm^-1 counted as 60): 496.6 J/(mol K)
Rotational constants (GHz): 0.826, 0.497, 0.397

CC(=O)N[C@H]1NN(CC(=O)[C@H]2CC[C@H]2O)[C@@H]2CCC[C@H](N)C[C@@H]12, C16H28N4O3

51
C16H28N4O3
H 1.0378 1.4787 -0.7818
N -1.1331 0.0840 -0.8070
C 1.0666 0.5075 -0.2634
C -2.0250 2.7229 0.2797
H -1.5608 -0.4356 1.1675
C -1.8308 -4.3850 -1.6617
H -1.1341 0.9876 -1.2909
C 0.3154 0.6462 1.0585
H 2.6905 -0.2141 2.4834
H -2.5052 -3.9418 -3.7715
C -1.2329 -3.0822 -1.1092
O -1.1126 3.0310 -0.4717
C -3.1529 3.6705 0.5988
H 2.9730 0.0216 -1.1114
H 0.9020 2.7101 1.0961
N -2.0992 1.5000 0.8685
N 1.3213 1.1182 4.0095
H -2.9163 1.2914 1.4109
H -3.7490 3.3528 1.4515
H -1.8145 -2.5721 -0.3389
H 0.2107 0.3617 -2.9344
H 2.5156 -0.9766 0.2618
H 1.5493 -0.7102 -2.5328
H 3.8507 1.0290 2.8831
C -1.1674 0.4229 0.6263
H -0.1809 2.2716 2.3938
N 0.2015 -0.4483 -0.9801
C 2.9687 0.8220 2.2727
H -2.8736 -4.5126 -1.3780
H -3.7969 3.7474 -0.2756
H 0.7359 1.7770 4.5075
H -2.2231 -1.7852 -2.5606
H 2.0824 0.8768 4.6322
C -1.6514 -3.8578 -3.1049
H 0.5720 -0.2068 1.6906
H 2.2688 2.7198 2.9654
H 3.2660 1.9835 0.4640
H 0.4205 -2.3837 -0.5076
H -2.7326 4.6533 0.7920
C 3.3373 0.9428 0.7925
C 0.4799 -0.5619 -2.3980
O 0.0960 -3.2808 -0.6847
O 0.2304 -2.0051 -4.2261
H 4.3829 0.6580 0.6719
C -0.1936 -1.7231 -3.1264
C 0.6732 1.9190 1.8101
C 2.5029 0.0462 -0.1266
C 1.8410 1.7263 2.7799
H -1.2686 -5.2756 -1.3938
C -1.3630 -2.4569 -2.5292
H -0.7746 -4.2645 -3.6019

Frequencies (harmonic, cm-1): 20, 31, 38, 49, 54, 59, 74, 85, 93, 105, 120, 132, 168, 189, 221, 229, 242, 276, 282, 305, 314, 334, 374, 385, 396, 412, 429, 445, 459, 484, 495, 505, 530, 548, 567, 596, 637, 674, 691, 718, 728, 736, 747, 789, 818, 822, 850, 867, 893, 910, 920, 934, 946, 952, 966, 972, 981, 991, 1003, 1018, 1044, 1045, 1054, 1060, 1071, 1079, 1097, 1107, 1113, 1141, 1148, 1161, 1162, 1175, 1196, 1206, 1221, 1224, 1227, 1237, 1244, 1254, 1271, 1274, 1279, 1283, 1291, 1299, 1312, 1323, 1339, 1343, 1349, 1359, 1361, 1375, 1384, 1394, 1396, 1404, 1408, 1414, 1424, 1432, 1452, 1462, 1475, 1479, 1491, 1494, 1496, 1502, 1503, 1508, 1532, 1561, 1658, 1738, 1752, 2953, 2957, 2968, 3023, 3024, 3029, 3037, 3038, 3050, 3057, 3067, 3067, 3076, 3076, 3080, 3085, 3087, 3094, 3119, 3133, 3137, 3149, 3156, 3349, 3490, 3576, 3629, 3665
Zero-point energy: 281.4 kcal/mol
Entropy at 298.15 K (vibrations below 60 cm^-1 counted as 60): 668.4 J/(mol K)
Rotational constants (GHz): 0.356, 0.174, 0.146

CC(=O)N[C@H]1NN(CC(=O)[C@H]2CC[C@@H]2O)[C@H]2CCC[C@@H](N)C[C@@H]12, C16H28N4O3

51
C16H28N4O3
O -0.5486 -1.7032 3.2788
C -1.4754 -1.9649 -1.3796
H -2.4249 -2.2313 -0.9063
H 3.9169 1.3788 2.9344
H 1.6740 -1.7002 -4.0330
H 1.3217 -1.5463 -1.4409
N -2.2211 -3.7039 -2.8814
H 0.8064 2.8340 -1.1834
H 2.1987 2.8951 4.7882
H 1.8588 1.1984 4.3550
H -2.0933 0.0243 -1.7566
H 3.6084 3.1153 2.6908
C 0.0478 0.1719 -1.6564
C -0.1378 -2.6390 -3.4344
H 1.0399 3.6237 2.7091
N -0.8968 -0.9172 1.2055
N 0.5201 0.8687 -0.4414
H -3.3542 -0.6237 2.3383
H -2.2648 -4.0529 -3.8302
C 1.0583 2.5412 2.8775
C 2.0260 1.8993 1.8320
H -0.1683 0.9157 -2.4404
H 0.0303 -1.2646 1.0147
H -2.7208 -0.7144 3.9947
C 3.1498 2.1439 2.8609
H -2.0340 -1.6440 -3.4253
H -2.4631 0.2361 0.5210
C -2.5142 -0.3753 2.9860
H -1.1686 1.9534 -0.3054
C -1.4301 0.0180 0.2636
H 0.2836 -0.6530 -4.1674
C 1.3609 2.0135 -0.7023
H 2.0376 -0.2041 -2.3005
C 2.0798 2.6000 0.5122
O 2.6599 3.6553 0.3648
C 0.7531 -1.4071 -3.5279
H -2.3837 0.7063 3.0008
H 2.1433 1.7117 -1.3995
C 2.0725 2.1934 3.9681
H -3.1742 -3.6025 -2.5579
H -0.7144 -2.5380 -0.8490
N -0.6594 1.2748 0.2755
H 0.3597 -3.4087 -2.8386
H -0.5099 1.8203 2.0871
C -1.2917 -0.4663 -1.1998
C -1.2426 -1.0431 2.5321
C 1.1135 -0.7733 -2.1839
C -1.5209 -2.4210 -2.8370
H 1.7839 0.8434 1.7277
H -0.2623 -3.0545 -4.4384
O -0.2299 2.0158 2.9980

Frequencies (harmonic, cm-1): 17, 25, 40, 48, 62, 74, 95, 108, 133, 140, 158, 173, 184, 187, 206, 235, 246, 272, 289, 296, 313, 321, 359, 370, 388, 432, 453, 464, 475, 500, 515, 533, 542, 550, 585, 591, 597, 624, 642, 685, 725, 758, 768, 784, 813, 831, 858, 862, 874, 882, 919, 920, 934, 947, 969, 988, 993, 1003, 1006, 1025, 1037, 1054, 1062, 1069, 1084, 1089, 1092, 1106, 1114, 1121, 1126, 1149, 1181, 1188, 1191, 1214, 1219, 1232, 1236, 1236, 1240, 1256, 1267, 1269, 1281, 1290, 1292, 1296, 1308, 1327, 1342, 1347, 1360, 1365, 1368, 1382, 1386, 1392, 1395, 1399, 1406, 1415, 1421, 1432, 1442, 1468, 1479, 1480, 1484, 1490, 1491, 1497, 1498, 1505, 1510, 1514, 1658, 1752, 1763, 2928, 2931, 2955, 3007, 3018, 3021, 3030, 3037, 3039, 3052, 3066, 3075, 3078, 3079, 3084, 3092, 3093, 3108, 3126, 3128, 3136, 3151, 3173, 3288, 3498, 3559, 3586, 3593
Zero-point energy: 281.3 kcal/mol
Entropy at 298.15 K (vibrations below 60 cm^-1 counted as 60): 652.3 J/(mol K)
Rotational constants (GHz): 0.394, 0.176, 0.136